**Computed effects of one substituent (isolated molecules, 298.15 K, from a machine-learned potential, ±0.6 kcal/mol)**

Bond dissociation enthalpy:

substituent	molecule	product	bond dissociation enthalpy (kcal/mol)
cyclopropyl	C=CCC(=O)Nc1cccc(C2CC2)c1	C=CC[C]=O + [NH]c1cccc(C2CC2)c1	84.3
aminomethyl	C=CCC(=O)Nc1cccc(CN)c1	C=CC[C]=O + [NH]c1cccc(CN)c1	84.4
methoxy	C=CCC(=O)Nc1cccc(OC)c1	C=CC[C]=O + COc1cccc([NH])c1	84.5
hydroxymethyl	C=CCC(=O)Nc1cccc(CO)c1	C=CC[C]=O + [NH]c1cccc(CO)c1	84.5
phenyl	C=CCC(=O)Nc1cccc(-c2ccccc2)c1	C=CC[C]=O + [NH]c1cccc(-c2ccccc2)c1	84.7
hydroxy	C=CCC(=O)Nc1cccc(O)c1	C=CC[C]=O + [NH]c1cccc(O)c1	84.9
ethynyl	C#Cc1cccc(NC(=O)CC=C)c1	C#Cc1cccc([NH])c1 + C=CC[C]=O	84.9
fluoro	C=CCC(=O)Nc1cccc(F)c1	C=CC[C]=O + [NH]c1cccc(F)c1	85.0
formyl	C=CCC(=O)Nc1cccc(C=O)c1	C=CC[C]=O + [NH]c1cccc(C=O)c1	85.2
trifluoromethyl	C=CCC(=O)Nc1cccc(C(F)(F)F)c1	C=CC[C]=O + [NH]c1cccc(C(F)(F)F)c1	85.5
carboxy	C=CCC(=O)Nc1cccc(C(=O)O)c1	C=CC[C]=O + [NH]c1cccc(C(=O)O)c1	85.5
nitro	C=CCC(=O)Nc1cccc([N+](=O)[O-])c1	C=CC[C]=O + [NH]c1cccc([N+](=O)[O-])c1	86.0

Hydrolysis of the C(=O)-N bond with O:

substituent	molecule	product	reaction enthalpy (kcal/mol)
H	CC(=O)NCCCO	CC(=O)O + NCCCO	4.5
4-fluorophenyl	O=C(Cc1ccc(F)cc1)NCCCO	NCCCO + O=C(O)Cc1ccc(F)cc1	7.3
dimethylphosphino	CP(C)CC(=O)NCCCO	CP(C)CC(=O)O + NCCCO	8.3
benzyl	O=C(CCc1ccccc1)NCCCO	NCCCO + O=C(O)CCc1ccccc1	9.1
mercapto	O=C(CS)NCCCO	NCCCO + O=C(O)CS	10.9
acetyl	CC(=O)CC(=O)NCCCO	CC(=O)CC(=O)O + NCCCO	11.0
ethynyl	C#CCC(=O)NCCCO	C#CCC(=O)O + NCCCO	11.7

Proton affinity:

substituent	molecule	product	proton affinity (kcal/mol)
nitro	NC(C(=O)OCCl)[N+](=O)[O-]	NC(C(=[OH+])OCCl)[N+](=O)[O-]	186.6
cyano	N#CC(N)C(=O)OCCl	N#CC(N)C(=[OH+])OCCl	190.1
bromo	NC(Br)C(=O)OCCl	NC(Br)C(=[OH+])OCCl	192.1
chloro	NC(Cl)C(=O)OCCl	NC(Cl)C(=[OH+])OCCl	193.3
trifluoromethyl	NC(C(=O)OCCl)C(F)(F)F	NC(C(=[OH+])OCCl)C(F)(F)F	193.9
methylsulfonyl	CS(=O)(=O)C(N)C(=O)OCCl	CS(=O)(=O)C(N)C(=[OH+])OCCl	195.5
mercapto	NC(S)C(=O)OCCl	NC(S)C(=[OH+])OCCl	198.2
carboxy	NC(C(=O)O)C(=O)OCCl	NC(C(=O)O)C(=[OH+])OCCl	198.4
methylthio	CSC(N)C(=O)OCCl	CSC(N)C(=[OH+])OCCl	200.4
methoxy	COC(N)C(=O)OCCl	COC(N)C(=[OH+])OCCl	200.8
methoxycarbonyl	COC(=O)C(N)C(=O)OCCl	COC(=O)C(N)C(=[OH+])OCCl	201.0
H	NCC(=O)OCCl	NCC(=[OH+])OCCl	204.0